# Reaction energies (calculated, gas phase, 298.15 K, ±2 kJ/mol)

| reaction | type | heat of reaction (kJ/mol) |
| --- | --- | --- |
| ON=CC1(O)CCOC1 + O → O=CC1(O)CCOC1 + NO | reverse of the oxime formation | 47.2 |
| C=O + CC1(O)CCOC1 → O=CC1(O)CCOC1 + C | reverse of the exchange of groups with methane | -43.1 |